## Bonds broken and formed, calculated (gas phase, 298.15 K, bond dissociation enthalpies in kcal/mol, from a machine-learned potential, ±0.6 kcal/mol)

CC(=O)OCC(O)CC(N)=O + chloromethane (CCl) -> methane (C) + CC(=O)OCC(O)C(Cl)C(N)=O; broken H-C in CC(=O)OCC(O)CC(N)=O 98.6, C-Cl in chloromethane (CCl) 83.6; formed H-C in methane (C) 104.7, C-Cl in CC(=O)OCC(O)C(Cl)C(N)=O 79.1; ΔH 182.2 - 183.8 = -1.6 kcal/mol

CSc1ccc(-c2ccc(N)cc2)o1 + water (O) -> hydroxylamine (NO) + CSc1ccc(-c2ccccc2)o1; broken N-C in CSc1ccc(-c2ccc(N)cc2)o1 104.7, O-H in water (O) 118.6; formed N-O in hydroxylamine (NO) 63.6, C-H in CSc1ccc(-c2ccccc2)o1 113.1; ΔH 223.3 - 176.7 = 46.6 kcal/mol